Computed tautomeric equilibria (gas phase, 298.15 K, ±0.016 eV)

tautomer A	tautomer B	ΔH (A to B) (eV)	ΔG (A to B) (eV)
N=C(Cl)C(O)OCF	NC(Cl)C(=O)OCF	-0.685	-0.694
NC(Cl)=C(O)OCF	NC(Cl)C(=O)OCF	-1.102	-1.092